Bond dissociation enthalpies (calculated, isolated molecules, 298.15 K, ±0.02 eV):

CC(=O)ON1CCC(C(C)=O)CC1

bond	radicals formed	bond dissociation enthalpy (eV)
N-O	CC([O])=O + CC(=O)C1CC[N]CC1	2.398
C-O	C[C]=O + CC(=O)C1CCN([O])CC1	2.896
C-C	CC(=O)ON1CC[CH]CC1 + C[C]=O	3.565
C-C	CC(=O)ON1CCC([C]=O)CC1 + [CH3]	3.650
C-H	CC(=O)ON1CC[C](C(C)=O)CC1 + [H]	3.866
C-C	[CH3] + CC(=O)C1CCN(O[C]=O)CC1	3.983
C-H	CC(=O)ON1[CH]CC(C(C)=O)CC1 + [H]	4.156
C-H	[CH2]C(=O)C1CCN(OC(C)=O)CC1 + [H]	4.189
C-H	[CH2]C(=O)ON1CCC(C(C)=O)CC1 + [H]	4.280
C-H	CC(=O)ON1C[CH]C(C(C)=O)CC1 + [H]	4.374

CC(=O)ON1CCC(C)CC1

bond	radicals formed	bond dissociation enthalpy (eV)
N-O	CC([O])=O + CC1CC[N]CC1	2.364
C-O	C[C]=O + CC1CCN([O])CC1	2.850
C-C	CC(=O)ON1CC[CH]CC1 + [CH3]	3.861
C-C	[CH3] + CC1CCN(O[C]=O)CC1	3.954
C-H	CC(=O)ON1[CH]CC(C)CC1 + [H]	4.101
C-H	C[C]1CCN(OC(C)=O)CC1 + [H]	4.232
C-H	[CH2]C(=O)ON1CCC(C)CC1 + [H]	4.237
C-H	CC(=O)ON1C[CH]C(C)CC1 + [H]	4.367
C-H	[CH2]C1CCN(OC(C)=O)CC1 + [H]	4.394

CC(=O)ON1CCC(C2CC2)CC1

bond	radicals formed	bond dissociation enthalpy (eV)
N-O	CC([O])=O + C1CC(C2CC2)CC[N]1	2.367
C-O	C[C]=O + [O]N1CCC(C2CC2)CC1	2.851
C-C	[CH3] + O=[C]ON1CCC(C2CC2)CC1	3.953
C-H	CC(=O)ON1[CH]CC(C2CC2)CC1 + [H]	4.101
C-H	[CH2]C(=O)ON1CCC(C2CC2)CC1 + [H]	4.237
C-H	CC(=O)ON1CC[C](C2CC2)CC1 + [H]	4.248
C-C	CC(=O)ON1CC[CH]CC1 + [CH]1CC1	4.253
C-H	CC(=O)ON1C[CH]C(C2CC2)CC1 + [H]	4.335
C-H	CC(=O)ON1CCC([C]2CC2)CC1 + [H]	4.630
C-H	CC(=O)ON1CCC(C2[CH]C2)CC1 + [H]	4.721